**Conformers, calculated (isolated molecules, atoms numbered as in the SMILES, hydrogens last, machine-learned potential, ±0.004 eV)**

CO[C@@H]1CC[C@H](N(C)C)CC1

conformer	shape	ΔE (eV)
1	C1-O2-C3-C4 -170°; C5-C6-N7-C8 71°; O2 on C3 axial; N7 on C6 equatorial	0.000
2	C1-O2-C3-C4 -73°; C5-C6-N7-C8 -179°; O2 on C3 axial; N7 on C6 equatorial	0.015
3	C1-O2-C3-C4 -175°; C5-C6-N7-C8 167°	0.213
4	C1-O2-C3-C4 -79°; C5-C6-N7-C8 -74°	0.224
5	C1-O2-C3-C4 -173°; C5-C6-N7-C8 160°	0.229

C#CCOC(=O)/C=C\N

conformer	shape	ΔE (eV)
1	C2-C3-O4-C5 -180°; C3-O4-C5-O6 0°; O4-C5-C7-C8 180°; C7-C8-N9-H15 180°; hydrogen bond N9-H···O6 1.99 Å	0.000
2	C2-C3-O4-C5 -82°; C3-O4-C5-O6 -2°; O4-C5-C7-C8 180°; C7-C8-N9-H15 3°; hydrogen bond N9-H···O6 1.99 Å	0.007
3	C2-C3-O4-C5 179°; C3-O4-C5-O6 0°; O4-C5-C7-C8 0°; C7-C8-N9-H15 -176°	0.116

C=Cc1cscn1

conformer	shape	ΔE (eV)
1	C1-C2-C3-C4 -179°	0.000
2	C1-C2-C3-C4 1°	0.060

O=S(=O)(NCO)c1cccc(S)c1

conformer	shape	ΔE (eV)
1	O1-S2-N4-C5 -23°; S2-N4-C5-O6 73°; N4-C5-O6-H17 -63°; O1-S2-C7-C8 -168°; C10-C11-S12-H21 172°; hydrogen bond O6-H···O1 2.16 Å	0.000
2	O1-S2-N4-C5 21°; S2-N4-C5-O6 -73°; N4-C5-O6-H17 64°; O1-S2-C7-C8 -17°; C10-C11-S12-H21 178°; hydrogen bond O6-H···O1 2.18 Å	0.001
3	O1-S2-N4-C5 156°; S2-N4-C5-O6 -73°; N4-C5-O6-H17 63°; O1-S2-C7-C8 34°; C10-C11-S12-H21 -4°; hydrogen bond O6-H···O3 2.16 Å	0.008
4	O1-S2-N4-C5 157°; S2-N4-C5-O6 -73°; N4-C5-O6-H17 63°; O1-S2-C7-C8 -139°; C10-C11-S12-H21 -2°; hydrogen bond O6-H···O3 2.16 Å	0.010
5	O1-S2-N4-C5 62°; S2-N4-C5-O6 76°; N4-C5-O6-H17 -61°; O1-S2-C7-C8 38°; C10-C11-S12-H21 -175°	0.138